## Bond lengths and angles, calculated (gas phase, atoms numbered as in the SMILES, hydrogens last)

### CN(/C=C/CN)CS(C)(=O)=O

bond	length (Å)
C1-N2	1.449
N2-C3	1.386
C3=C4	1.341
C4-C5	1.494
C5-N6	1.464
N2-C7	1.423
C7-S8	1.810
S8-C9	1.767
S8=O10	1.435
S8=O11	1.436

angle	value (degrees)
C1-N2-C3	118.3
C1-N2-C7	118.6
C3-N2-C7	118.2
N2-C3-C4	126.6
C3-C4-C5	121.9
C4-C5-N6	110.1
N2-C7-S8	115.9
C7-S8-C9	104.4
C7-S8-O10	107.0
C7-S8-O11	107.7
C9-S8-O10	108.6
C9-S8-O11	107.7
O10-S8-O11	120.3

### CN(/C=C\CN)CS(C)(=O)=O

bond	length (Å)
C1-N2	1.458
N2-C3	1.395
C3=C4	1.342
C4-C5	1.497
C5-N6	1.474
N2-C7	1.431
C7-S8	1.810
S8-C9	1.765
S8=O10	1.436
S8=O11	1.438

angle	value (degrees)
C1-N2-C3	115.2
C1-N2-C7	117.1
C3-N2-C7	120.7
N2-C3-C4	127.7
C3-C4-C5	126.1
C4-C5-N6	111.8
N2-C7-S8	116.2
C7-S8-C9	104.2
C7-S8-O10	106.2
C7-S8-O11	109.1
C9-S8-O10	108.3
C9-S8-O11	108.1
O10-S8-O11	119.9

### CN(c1ncc2ccccc2n1)C1CNCNC1

bond	length (Å)
C1-N2	1.453
N2-C3	1.360
C3:N4	1.375
N4:C5	1.305
C5:C6	1.415
C6:C7	1.411
C7:C8	1.372
C8:C9	1.414
C9:C10	1.373
C10:C11	1.415
C11:N12	1.357
N2-C13	1.455
C13-C14	1.532
C14-N15	1.459
N15-C16	1.455
C16-N17	1.455
N17-C18	1.459
N12:C3	1.324
C18-C13	1.531
C11:C6	1.411

angle	value (degrees)
C1-N2-C3	117.4
C1-N2-C13	119.8
C3-N2-C13	122.6
N2-C3-N4	116.6
N2-C3-N12	117.2
N4-C3-N12	126.2
C3-N4-C5	116.2
N4-C5-C6	123.6
C5-C6-C7	123.8
C5-C6-C11	115.4
C7-C6-C11	120.8
C6-C7-C8	119.8
C7-C8-C9	119.7
C8-C9-C10	121.4

### COC(N)(CCC(=O)O)OC

bond	length (Å)
C1-O2	1.416
O2-C3	1.408
C3-N4	1.431
C3-C5	1.523
C5-C6	1.518
C6-C7	1.504
C7=O8	1.205
C7-O9	1.347
C3-O10	1.416
O10-C11	1.415

angle	value (degrees)
C1-O2-C3	115.4
O2-C3-N4	103.2
O2-C3-C5	113.5
O2-C3-O10	110.5
N4-C3-C5	110.2
N4-C3-O10	115.6
C5-C3-O10	104.3
C3-C5-C6	111.9
C5-C6-C7	112.4
C6-C7-O8	125.9
C6-C7-O9	111.7
O8-C7-O9	122.3
C3-O10-C11	114.9